Bond lengths and angles (computed, isolated molecules, atoms numbered as in the SMILES, hydrogens last):

CC(C)[C@@H](CO)C[S@@](C)=O

bond: length (Å)
C1-C2: 1.526
C2-C3: 1.525
C2-C4: 1.535
C4-C5: 1.536
C5-O6: 1.408
C4-C7: 1.534
C7-S8: 1.806
S8-C9: 1.791
S8=O10: 1.495

angle: value (degrees)
C1-C2-C3: 110.0
C1-C2-C4: 111.8
C3-C2-C4: 110.8
C2-C4-C5: 112.5
C2-C4-C7: 113.5
C5-C4-C7: 112.4
C4-C5-O6: 114.5
C4-C7-S8: 114.4
C7-S8-C9: 96.2
C7-S8-O10: 106.9
C9-S8-O10: 105.3

C=CCCC(=O)OCc1ccc(Cl)cc1

bond: length (Å)
C1=C2: 1.333
C2-C3: 1.500
C3-C4: 1.521
C4-C5: 1.507
C5=O6: 1.204
C5-O7: 1.347
O7-C8: 1.445
C8-C9: 1.499
C9:C10: 1.394
C10:C11: 1.390
C11:C12: 1.388
C12-Cl13: 1.732
C12:C14: 1.388
C14:C15: 1.389
C15:C9: 1.394

angle: value (degrees)
C1-C2-C3: 126.4
C2-C3-C4: 114.7
C3-C4-C5: 111.6
C4-C5-O6: 124.7
C4-C5-O7: 111.4
O6-C5-O7: 123.8
C5-O7-C8: 115.5
O7-C8-C9: 110.1
C8-C9-C10: 120.9
C8-C9-C15: 120.0
C10-C9-C15: 119.1
C9-C10-C11: 120.6
C10-C11-C12: 119.2
C11-C12-Cl13: 119.4